Deprotonation enthalpies (computed, gas phase, 298.15 K, ±0.5 kcal/mol):

C=CC(C)(N)O:

ion formed: atom; deprotonation enthalpy (kcal/mol)
C=CC(C)(N)[O-]: O; 367.6
C=CC(C)([NH-])O: N; 380.8

C=CCC(N)(O)c1ccc(C#N)cc1:

C=CCC(N)([O-])c1ccc(C#N)cc1: O; 351.4
C=CCC([NH-])(O)c1ccc(C#N)cc1: N; 365.6

C=CCC(N)O:

C=CCC(N)[O-]: O; 368.0
C=CCC([NH-])O: N; 380.0

CC#CC(N)(O)CS(C)(=O)=O:

CC#CC(N)([O-])CS(C)(=O)=O: O; 350.0
CC#CC(N)(O)[CH-]S(C)(=O)=O: C; 357.5
[CH2-]S(=O)(=O)CC(N)(O)C#CC: C; 360.5
CC#CC([NH-])(O)CS(C)(=O)=O: N; 365.3

CC#CC(N)(O)Cc1ccncc1:

CC#CC(N)([O-])Cc1ccncc1: O; 356.9
CC#CC([NH-])(O)Cc1ccncc1: N; 371.1

CC#CCC(N)(O)C1CC1:

CC#CCC(N)([O-])C1CC1: O; 364.7
CC#CCC([NH-])(O)C1CC1: N; 378.9

CC#CCC(N)(O)C1CCC1:

CC#CCC(N)([O-])C1CCC1: O; 366.9
CC#CCC([NH-])(O)C1CCC1: N; 380.5

CC#CCC(N)(O)F:

CC#CCC(N)([O-])F: O; 351.5

CC#CCC(N)O:

CC#CCC(N)[O-]: O; 369.7
CC#CCC([NH-])O: N; 382.0

CC(=O)CC(N)(O)CC#N:

CC(=O)[CH-]C(N)(O)CC#N: C; 344.6
[CH2-]C(=O)CC(N)(O)CC#N: C; 345.4
CC(=O)CC(N)([O-])CC#N: O; 350.2
CC(=O)CC(N)(O)[CH-]C#N: C; 361.7
CC(=O)CC([NH-])(O)CC#N: N; 366.3